Bond lengths and angles (calculated, gas phase, atoms numbered as in the SMILES, hydrogens last)

CN(C)COC=O

bond: length (Å)
C1-N2: 1.453
N2-C3: 1.453
N2-C4: 1.407
C4-O5: 1.473
O5-C6: 1.330
C6=O7: 1.202

angle: value (degrees)
C1-N2-C3: 112.2
C1-N2-C4: 113.8
C3-N2-C4: 113.8
N2-C4-O5: 110.4
C4-O5-C6: 114.7
O5-C6-O7: 125.6

COC(=O)COC=O

bond: length (Å)
C1-O2: 1.434
O2-C3: 1.337
C3=O4: 1.199
C3-C5: 1.514
C5-O6: 1.417
O6-C7: 1.343
C7=O8: 1.197

angle: value (degrees)
C1-O2-C3: 114.4
O2-C3-O4: 125.1
O2-C3-C5: 109.5
O4-C3-C5: 125.4
C3-C5-O6: 111.0
C5-O6-C7: 114.0
O6-C7-O8: 125.1

COCCOC=O

bond: length (Å)
C1-O2: 1.409
O2-C3: 1.406
C3-C4: 1.505
C4-O5: 1.438
O5-C6: 1.334
C6=O7: 1.201

angle: value (degrees)
C1-O2-C3: 111.4
O2-C3-C4: 108.8
C3-C4-O5: 111.9
C4-O5-C6: 115.4
O5-C6-O7: 126.0

COCOC=O

bond: length (Å)
C1-O2: 1.420
O2-C3: 1.369
C3-O4: 1.447
O4-C5: 1.333
C5=O6: 1.201

angle: value (degrees)
C1-O2-C3: 112.9
O2-C3-O4: 108.2
C3-O4-C5: 114.5
O4-C5-O6: 125.4

CP(C)COC=O

bond: length (Å)
C1-P2: 1.834
P2-C3: 1.834
P2-C4: 1.838
C4-O5: 1.444
O5-C6: 1.338
C6=O7: 1.199

angle: value (degrees)
C1-P2-C3: 100.0
C1-P2-C4: 99.6
C3-P2-C4: 99.6
P2-C4-O5: 111.8
C4-O5-C6: 114.9
O5-C6-O7: 125.8

CS(=O)(=O)COC=O

bond: length (Å)
C1-S2: 1.763
S2=O3: 1.430
S2=O4: 1.433
S2-C5: 1.798
C5-O6: 1.416
O6-C7: 1.344
C7=O8: 1.198

angle: value (degrees)
C1-S2-O3: 108.5
C1-S2-O4: 108.4
C1-S2-C5: 105.7
O3-S2-O4: 121.1
O3-S2-C5: 108.2
O4-S2-C5: 104.0
S2-C5-O6: 113.5
C5-O6-C7: 116.1
O6-C7-O8: 125.5